Acidities (calculated, gas phase, 298.15 K, machine-learned potential, ±0.6 kcal/mol):

CC(=O)CC(=O)N(C)Cc1ccccc1:

ion formed                      atom  deprotonation enthalpy (kcal/mol)
CC(=O)[CH-]C(=O)N(C)Cc1ccccc1   C     345.8
[CH2-]C(=O)CC(=O)N(C)Cc1ccccc1  C     357.1

NC(=O)CCCCc1ccccc1:

ion formed              atom  deprotonation enthalpy (kcal/mol)
[NH-]C(=O)CCCCc1ccccc1  N     358.7
NC(=O)[CH-]CCCc1ccccc1  C     370.2